# Computed reaction enthalpies from bond strengths (isolated molecules, 298.15 K, bond dissociation enthalpies in kcal/mol, ±0.7 kcal/mol)

N#Cc1ccc(C=COCc2ccco2)cc1 + BrBr (bromine) → N#Cc1ccc(C=COCBr)cc1 + Brc1ccco1 (2-bromofuran)
Broken: C-C in N#Cc1ccc(C=COCc2ccco2)cc1 108.9, Br-Br in BrBr (bromine) 46.0
Formed: C-Br in N#Cc1ccc(C=COCBr)cc1 68.0, C-Br in Brc1ccco1 (2-bromofuran) 85.9
ΔH = 154.9 - 153.9 = 1.0 kcal/mol